## Conformers (computed, gas phase, atoms numbered as in the SMILES, hydrogens last, machine-learned potential, ±0.4 kJ/mol)

### NC(=O)c1cc(O)cc([N+](=O)[O-])c1

{"conformer": "1", "shape": "H14-N1-C2-O3 -8°; N1-C2-C4-C5 -166°; C5-C6-O7-H17 -1°; C8-C9-N10-O11 -1°", "delta_e_kj_per_mol": 0.00}
{"conformer": "2", "shape": "H14-N1-C2-O3 8°; N1-C2-C4-C5 163°; C5-C6-O7-H17 180°; C8-C9-N10-O11 1°", "delta_e_kj_per_mol": 2.11}
{"conformer": "3", "shape": "H14-N1-C2-O3 -9°; N1-C2-C4-C5 20°; C5-C6-O7-H17 179°; C8-C9-N10-O11 -177°", "delta_e_kj_per_mol": 4.71}
{"conformer": "4", "shape": "H14-N1-C2-O3 -10°; N1-C2-C4-C5 25°; C5-C6-O7-H17 1°; C8-C9-N10-O11 1°", "delta_e_kj_per_mol": 8.15}

19
NC(=O)c1cc(O)cc([N+](=O)[O-])c1 conformer 1, 0.00 kJ/mol
N 2.786 -1.403 0.018
C 2.045 -0.734 0.941
O 2.413 -0.586 2.091
C 0.721 -0.202 0.476
C 0.102 0.734 1.300
C -1.128 1.274 0.948
O -1.772 2.191 1.712
C -1.758 0.879 -0.229
C -1.122 -0.059 -1.019
N -1.787 -0.492 -2.258
O -2.883 -0.017 -2.507
O -1.199 -1.301 -2.961
C 0.107 -0.616 -0.701
H 3.712 -1.669 0.299
H 2.602 -1.305 -0.962
H 0.602 1.017 2.218
H -1.251 2.374 2.497
H -2.715 1.286 -0.512
H 0.524 -1.369 -1.351

19
NC(=O)c1cc(O)cc([N+](=O)[O-])c1 conformer 2, 2.11 kJ/mol
N -1.080 -2.900 0.693
C -0.198 -2.426 -0.229
O 0.343 -3.144 -1.046
C 0.052 -0.946 -0.204
C 1.190 -0.491 -0.859
C 1.484 0.869 -0.884
O 2.614 1.247 -1.531
C 0.638 1.782 -0.267
C -0.494 1.296 0.367
N -1.401 2.263 1.004
O -1.108 3.446 0.928
O -2.390 1.823 1.570
C -0.814 -0.048 0.418
H -1.176 -3.899 0.744
H -1.313 -2.365 1.507
H 1.839 -1.199 -1.353
H 2.711 2.201 -1.482
H 0.833 2.844 -0.274
H -1.730 -0.352 0.899

19
NC(=O)c1cc(O)cc([N+](=O)[O-])c1 conformer 3, 4.71 kJ/mol
N 0.793 -1.324 2.889
C -0.319 -0.937 2.201
O -1.439 -1.036 2.659
C -0.086 -0.408 0.816
C 1.074 -0.676 0.099
C 1.229 -0.173 -1.192
O 2.383 -0.480 -1.838
C 0.232 0.601 -1.767
C -0.914 0.846 -1.024
N -1.971 1.663 -1.640
O -2.953 1.921 -0.964
O -1.796 2.033 -2.793
C -1.107 0.357 0.253
H 0.647 -1.571 3.852
H 1.695 -0.972 2.633
H 1.858 -1.301 0.499
H 2.370 -0.096 -2.718
H 0.320 1.005 -2.765
H -2.016 0.549 0.799

19
NC(=O)c1cc(O)cc([N+](=O)[O-])c1 conformer 4, 8.15 kJ/mol
N -0.893 0.479 -3.026
C -0.393 -0.530 -2.250
O -0.150 -1.634 -2.690
C -0.195 -0.202 -0.801
C -0.923 0.798 -0.159
C -0.719 1.051 1.195
O -1.413 1.998 1.877
C 0.219 0.318 1.912
C 0.923 -0.667 1.242
N 1.917 -1.444 2.002
O 2.049 -1.182 3.188
O 2.546 -2.297 1.397
C 0.736 -0.958 -0.097
H -0.904 0.296 -4.014
H -0.757 1.432 -2.743
H -1.679 1.356 -0.698
H -2.040 2.425 1.289
H 0.388 0.507 2.960
H 1.287 -1.746 -0.585

### CC(=O)[C@@]1(C(=O)O)CC[C@@H](/C=N/O)C1

{"conformer": "1", "shape": "C1-C2-C4-C5 47°; C2-C4-C5-O6 -123°; C4-C5-O7-H18 178°; C9-C10-C11-N12 -122°; C11-N12-O13-H25 180°", "delta_e_kj_per_mol": 0.00}
{"conformer": "2", "shape": "C1-C2-C4-C5 -41°; C2-C4-C5-O6 122°; C4-C5-O7-H18 -178°; C9-C10-C11-N12 -119°; C11-N12-O13-H25 180°", "delta_e_kj_per_mol": 0.82}
{"conformer": "3", "shape": "C1-C2-C4-C5 52°; C2-C4-C5-O6 -129°; C4-C5-O7-H18 177°; C9-C10-C11-N12 117°; C11-N12-O13-H25 -180°", "delta_e_kj_per_mol": 1.50}
{"conformer": "4", "shape": "C1-C2-C4-C5 73°; C2-C4-C5-O6 0°; C4-C5-O7-H18 -178°; C9-C10-C11-N12 113°; C11-N12-O13-H25 175°", "delta_e_kj_per_mol": 3.46}
{"conformer": "5", "shape": "C1-C2-C4-C5 55°; C2-C4-C5-O6 20°; C4-C5-O7-H18 -177°; C9-C10-C11-N12 120°; C11-N12-O13-H25 180°", "delta_e_kj_per_mol": 4.08}

### CC(=O)[C@@]1(C(=O)O)CC[C@@H](/C=N\O)C1

{"conformer": "1", "shape": "C1-C2-C4-C5 46°; C2-C4-C5-O6 -120°; C4-C5-O7-H18 178°; C9-C10-C11-N12 -95°; C11-N12-O13-H25 -178°", "delta_e_kj_per_mol": 0.00}
{"conformer": "2", "shape": "C1-C2-C4-C5 47°; C2-C4-C5-O6 -122°; C4-C5-O7-H18 178°; C9-C10-C11-N12 -144°; C11-N12-O13-H25 179°", "delta_e_kj_per_mol": 0.47}
{"conformer": "3", "shape": "C1-C2-C4-C5 155°; C2-C4-C5-O6 -152°; C4-C5-O7-H18 -14°; C9-C10-C11-N12 57°; C11-N12-O13-H25 -178°; hydrogen bond O7-H···O3 1.70 Å", "delta_e_kj_per_mol": 1.99}
{"conformer": "4", "shape": "C1-C2-C4-C5 53°; C2-C4-C5-O6 23°; C4-C5-O7-H18 -176°; C9-C10-C11-N12 -161°; C11-N12-O13-H25 178°", "delta_e_kj_per_mol": 2.42}